A relaxed molecule: computed positions (bohr); atoms in the order of the SMILES, hydrogens last

COc1ccc(CCC(=O)O)cc1:

{"atoms": ["C", "O", "C", "C", "C", "C", "C", "C", "C", "O", "O", "C", "C", "H", "H", "H", "H", "H", "H", "H", "H", "H", "H", "H", "H"],
 "positions": [[2.88, 1.625, 7.297], [0.591, 0.476, 6.538], [0.395, -0.192, 4.061], [-1.874, -1.341, 3.361], [-2.245, -2.093, 0.885], [-0.385, -1.724, -0.958], [-0.859, -2.486, -3.657], [-2.347, -0.489, -5.111], [-0.796, 1.832, -5.657], [1.471, 1.905, -5.815], [-2.261, 3.883, -6.035], [1.862, -0.579, -0.227], [2.271, 0.193, 2.262], [4.486, 0.371, 6.975], [2.691, 1.992, 9.305], [3.192, 3.401, 6.298], [-3.303, -1.637, 4.788], [-4.009, -2.994, 0.37], [0.928, -2.821, -4.621], [-1.928, -4.248, -3.696], [-4.046, 0.075, -4.097], [-2.954, -1.218, -6.946], [-1.127, 5.251, -6.446], [3.32, -0.258, -1.624], [4.041, 1.076, 2.753]]}